**Computed geometry (isolated molecules, Å, at the energy minimum)**

31
C10H18O2S
C -0.0715 0.6784 -2.2968
H 1.1611 3.8278 -1.5082
H -3.6143 1.2285 -1.4035
H -0.1903 -2.7593 2.7775
C 0.3913 2.0911 -2.3970
H 2.7835 -1.0946 1.2452
O -2.2081 -0.8312 -2.9454
C 0.8462 2.8046 -1.3689
C 0.7520 -2.2193 2.6759
O 0.1521 0.1761 -1.0153
H -0.5422 0.6628 1.2916
H 1.5312 -2.9385 2.4205
H 0.9226 2.3763 -0.3802
C 0.3066 -1.7922 0.2865
H 0.9986 -1.7799 3.6430
C 0.0871 -1.1942 -0.8833
C 1.9849 -0.3998 1.5057
C 0.6440 -1.1334 1.6067
H 0.2325 -2.8721 0.2648
H -2.2878 0.4491 -0.4917
H 1.9495 0.3766 0.7432
H 2.2334 0.0634 2.4624
C -2.5383 1.1737 -1.2626
H 0.3202 2.5291 -3.3847
H -0.2154 0.2925 2.9890
H -2.1343 2.1568 -1.0275
H -1.4150 -0.6484 2.0943
S -1.8573 0.6050 -2.8198
H -0.1764 -1.7340 -1.7817
H 0.4053 0.0490 -3.0565
C -0.4511 -0.1440 2.0167

Structure: C=C[C@@H](O/C=C\C(C)(C)C)[S@](C)=O